A relaxed molecule, calculated positions (Å). Atoms in no particular order

atom  x (Å)  y (Å)  z (Å)
C1    -2.04  0.23   -1.56
O2    -0.49  -0.42  1.10
C3    2.12   -0.37  1.38
O4    1.76   -1.66  -0.55
H5    -2.02  2.26   -0.91
H6    3.12   -0.02  1.61
C7    0.14   0.43   0.54
O8    1.47   0.62   0.66
C9    -1.73  1.29   -0.52
F10   -3.38  0.17   -1.71
H11   -2.27  1.06   0.40
H12   1.57   -0.68  2.26
O13   2.96   -2.49  1.07
F14   -1.50  0.59   -2.75
O15   -0.33  1.36   -0.28
N16   2.29   -1.62  0.54
H17   -1.67  -0.76  -1.29

SMILES: O=C(OCC(F)F)OC[N+](=O)[O-]